Calculated enthalpies of isomers (gas phase, 298.15 K, from a machine-learned potential, ±0.2 kcal/mol)

C8H12O3:

isomer	relative enthalpy (kcal/mol)
C=C(C)/C=C(/O)CC(=O)OC	2.1
C=C(C)/C=C(\O)CC(=O)OC	0.0

C14H17F:

isomer	relative enthalpy (kcal/mol)
C=C(C)[C@H]1CC[C@@H](c2ccc(F)cc2)C1	0.0
C=C(C)[C@H]1CC[C@H](c2ccc(F)cc2)C1	0.0

C8H16F3N3:

isomer	relative enthalpy (kcal/mol)
NCN(N)[C@H]1CCCC[C@H]1C(F)(F)F	4.2
NCN(N)[C@H]1CCCC[C@@H]1C(F)(F)F	0.0

C3H9NO3:

isomer	relative enthalpy (kcal/mol)
COCC(N)(O)O	8.2
NCC(O)(O)CO	0.0